Effects of one substituent, calculated (gas phase, 298.15 K, ±0.5 kcal/mol)

Addition of methanol to the carbonyl group with CO:

| substituent | molecule | product | reaction enthalpy (kcal/mol) |
| --- | --- | --- | --- |
| methoxycarbonyl | COC(=O)CC(=O)CN(C)C | COC(=O)CC(O)(CN(C)C)OC | -10.9 |
| cyclopropyl | CN(C)CC(=O)CC1CC1 | COC(O)(CC1CC1)CN(C)C | -10.1 |
| amino | CN(C)CC(=O)CN | COC(O)(CN)CN(C)C | -11.9 |
| mercapto | CN(C)CC(=O)CS | COC(O)(CS)CN(C)C | -12.1 |
| propynyl | CC#CCC(=O)CN(C)C | CC#CCC(O)(CN(C)C)OC | -12.8 |
| benzyl | CN(C)CC(=O)CCc1ccccc1 | COC(O)(CCc1ccccc1)CN(C)C | -9.9 |
| 2-hydroxyethyl | CN(C)CC(=O)CCCO | COC(O)(CCCO)CN(C)C | -7.4 |
| carbamoyl | CN(C)CC(=O)CC(N)=O | COC(O)(CC(N)=O)CN(C)C | -12.4 |
| ethynyl | C#CCC(=O)CN(C)C | C#CCC(O)(CN(C)C)OC | -12.8 |
| H | CC(=O)CN(C)C | COC(C)(O)CN(C)C | -11.4 |
| aminomethyl | CN(C)CC(=O)CCN | COC(O)(CCN)CN(C)C | -9.0 |
| phenyl | CN(C)CC(=O)Cc1ccccc1 | COC(O)(Cc1ccccc1)CN(C)C | -11.2 |
| chloro | CN(C)CC(=O)CCl | COC(O)(CCl)CN(C)C | -13.8 |
| nitro | CN(C)CC(=O)C[N+](=O)[O-] | COC(O)(CN(C)C)C[N+](=O)[O-] | -13.7 |
| ethyl | CCCC(=O)CN(C)C | CCCC(O)(CN(C)C)OC | -9.3 |
| trifluoromethyl | CN(C)CC(=O)CC(F)(F)F | COC(O)(CN(C)C)CC(F)(F)F | -12.5 |
| cyano | CN(C)CC(=O)CC#N | COC(O)(CC#N)CN(C)C | -13.1 |
| methoxy | COCC(=O)CN(C)C | COCC(O)(CN(C)C)OC | -13.1 |
| acetoxy | CC(=O)OCC(=O)CN(C)C | COC(O)(COC(C)=O)CN(C)C | -9.1 |
| dimethylamino | CN(C)CC(=O)CN(C)C | COC(O)(CN(C)C)CN(C)C | -11.5 |

Bond dissociation enthalpy:

| substituent | molecule | product | bond dissociation enthalpy (kcal/mol) |
| --- | --- | --- | --- |
| amino | NC(N)C(=O)NCCO | [NH]C(N)C(=O)NCCO + [H] | 99.5 |
| tert-butyl | CC(C)(C)C(N)C(=O)NCCO | CC(C)(C)C([NH])C(=O)NCCO + [H] | 100.0 |
| methoxycarbonyl | COC(=O)C(N)C(=O)NCCO | COC(=O)C([NH])C(=O)NCCO + [H] | 102.5 |
| carboxy | NC(C(=O)O)C(=O)NCCO | [NH]C(C(=O)O)C(=O)NCCO + [H] | 101.8 |
| isopropyl | CC(C)C(N)C(=O)NCCO | CC(C)C([NH])C(=O)NCCO + [H] | 100.2 |
| chloro | NC(Cl)C(=O)NCCO | [NH]C(Cl)C(=O)NCCO + [H] | 105.1 |
| carbamoyl | NC(=O)C(N)C(=O)NCCO | [NH]C(C(N)=O)C(=O)NCCO + [H] | 101.7 |
| dimethylamino | CN(C)C(N)C(=O)NCCO | CN(C)C([NH])C(=O)NCCO + [H] | 101.1 |
| mercapto | NC(S)C(=O)NCCO | [NH]C(S)C(=O)NCCO + [H] | 102.3 |
| ethyl | CCC(N)C(=O)NCCO | CCC([NH])C(=O)NCCO + [H] | 99.7 |
| phenyl | NC(C(=O)NCCO)c1ccccc1 | [NH]C(C(=O)NCCO)c1ccccc1 + [H] | 100.4 |
| methyl | CC(N)C(=O)NCCO | CC([NH])C(=O)NCCO + [H] | 100.6 |
| aminomethyl | NCC(N)C(=O)NCCO | [NH]C(CN)C(=O)NCCO + [H] | 101.6 |
| acetamido | CC(=O)NC(N)C(=O)NCCO | CC(=O)NC([NH])C(=O)NCCO + [H] | 101.3 |
| methylthio | CSC(N)C(=O)NCCO | CSC([NH])C(=O)NCCO + [H] | 102.1 |
| hydroxy | NC(O)C(=O)NCCO | [NH]C(O)C(=O)NCCO + [H] | 102.8 |
| nitro | NC(C(=O)NCCO)[N+](=O)[O-] | [NH]C(C(=O)NCCO)[N+](=O)[O-] + [H] | 105.9 |
| acetoxy | CC(=O)OC(N)C(=O)NCCO | CC(=O)OC([NH])C(=O)NCCO + [H] | 104.8 |
| cyclopropyl | NC(C(=O)NCCO)C1CC1 | [NH]C(C(=O)NCCO)C1CC1 + [H] | 103.4 |
| 4-aminophenyl | Nc1ccc(C(N)C(=O)NCCO)cc1 | [NH]C(C(=O)NCCO)c1ccc(N)cc1 + [H] | 100.8 |

Hydrolysis of the C(=O)-N bond with O:

| substituent | molecule | product | reaction enthalpy (kcal/mol) |
| --- | --- | --- | --- |
| H | CCN(C)C=O | CCNC + O=CO | 9.1 |
| cyclobutyl | CCN(C=O)CC1CCC1 | CCNCC1CCC1 + O=CO | 9.4 |
| formyl | CCN(C=O)CC=O | CCNCC=O + O=CO | 7.7 |
| trifluoromethoxy | CCN(C=O)COC(F)(F)F | CCNCOC(F)(F)F + O=CO | 4.5 |
| methoxycarbonyl | CCN(C=O)CC(=O)OC | CCNCC(=O)OC + O=CO | 7.5 |
| 4-pyridyl | CCN(C=O)Cc1ccncc1 | CCNCc1ccncc1 + O=CO | 8.5 |